## Heats of reaction (calculated, isolated molecules, 298.15 K, from a machine-learned potential, ±2 kJ/mol)

| reaction | type | heat of reaction (kJ/mol) | Gibbs energy of reaction (kJ/mol) |
| --- | --- | --- | --- |
| COOCC(=O)OC + C → CCOOC + COC=O | exchange of groups with methane | 28.0 | 17.1 |
| COOCC(=O)OC + O → CO + COOCC(=O)O | hydrolysis of the C(=O)-O bond | 21.2 | 16.2 |